# Conformers (computed, gas phase, atoms numbered as in the SMILES, hydrogens last, machine-learned potential, ±0.1 kcal/mol)

## C#C[C@H]1CC[C@@](O)(OCC)CNC1

conformer: shape | energy above the lowest (kcal/mol)
1: C5-C6-O7-H20 -178°; C5-C6-O8-C9 -53°; C6-O8-C9-C10 -165° | 0.00
2: C5-C6-O7-H20 50°; C5-C6-O8-C9 -180°; C6-O8-C9-C10 169° | 0.04
3: C5-C6-O7-H20 180°; C5-C6-O8-C9 -56°; C6-O8-C9-C10 -160° | 0.80
4: C5-C6-O7-H20 179°; C5-C6-O8-C9 -57°; C6-O8-C9-C10 -159° | 0.81
5: C5-C6-O7-H20 50°; C5-C6-O8-C9 177°; C6-O8-C9-C10 168° | 0.99

## C=C[C@]1(C(C)C)CCCCO1

1: C1-C2-C3-C4 100°; C2-C3-C4-C5 -70°; C2 on C3 axial; C4 on C3 equatorial | 0.00
2: C1-C2-C3-C4 108°; C2-C3-C4-C5 -67°; C2 on C3 axial; C4 on C3 equatorial | 0.47
3: C1-C2-C3-C4 -87°; C2-C3-C4-C5 176°; C2 on C3 axial; C4 on C3 equatorial | 0.72
4: C1-C2-C3-C4 93°; C2-C3-C4-C5 53°; C2 on C3 axial; C4 on C3 equatorial | 1.29
5: C1-C2-C3-C4 -119°; C2-C3-C4-C5 -178° | 4.98